Tautomers (calculated, isolated molecules, 298.15 K, ±2 kJ/mol)

tautomer A	tautomer B	ΔH (A to B) (kJ/mol)	ΔG (A to B) (kJ/mol)
C#CC=C(O)OCC(F)(F)F	C#CCC(=O)OCC(F)(F)F	-74.2	-76.7
C=C(O)N=C(CS(C)=O)NC	CN=C(CS(C)=O)NC(C)=O	-72.1	-73.4
CNC(CS(C)=O)=NC(C)=O	CN=C(CS(C)=O)NC(C)=O	13.5	13.9
CN=C(CS(C)=O)N=C(C)O	CN=C(CS(C)=O)NC(C)=O	-24.4	-27.1
C=C(O)NC(CS(C)=O)=NC	CN=C(CS(C)=O)NC(C)=O	-78.0	-80.0
CC(C)(C)CNS(=O)(=O)C1=CC=CC(=O)C1	CC(C)(C)CNS(=O)(=O)c1cccc(O)c1	-72.8	-69.8
COc1c(O)[nH]c(O)c1-c1ccncc1	COC1C(=O)NC(=O)C1c1ccncc1	-129.9	-125.7
COC1=C(O)N=C(O)C1=C1C=CNC=C1	COC1C(=O)NC(=O)C1c1ccncc1	-165.7	-163.8
COC1C(O)=NC(=O)C1=C1C=CNC=C1	COC1C(=O)NC(=O)C1c1ccncc1	-101.5	-101.8
COC1=C(O)N=C(O)C1c1ccncc1	COC1C(=O)NC(=O)C1c1ccncc1	-140.4	-137.3